## Enthalpies of homolysis of C1CC(C2CCO2)C1, calculated (isolated molecules, 298.15 K, machine-learned potential, ±0.5 kcal/mol)

bond,radicals formed,enthalpy of homolysis (kcal/mol)
C-H,[CH]1COC1C1CCC1 + hydrogen atom ([H]),101.9
C-H,[CH]1CCC1C1CCO1 + hydrogen atom ([H]),100.6
C-H,[CH]1CC(C2CCO2)C1 + hydrogen atom ([H]),100.1
C-H,C1C[C](C2CCO2)C1 + hydrogen atom ([H]),98.9
C-H,[CH]1CC(C2CCC2)O1 + hydrogen atom ([H]),95.1
C-H,C1CC([C]2CCO2)C1 + hydrogen atom ([H]),94.1
C-C,[CH]1CCC1 + [CH]1CCO1,89.8